Vibrations, calculated (isolated molecules, harmonic)

**O=CC(=S)CCCO, C5H8O2S**

Frequencies (harmonic, cm-1): 53, 109, 149, 168, 175, 273, 338, 362, 473, 506, 532, 579, 731, 827, 873, 951, 998, 1038, 1069, 1110, 1134, 1197, 1242, 1277, 1306, 1350, 1378, 1402, 1412, 1434, 1479, 1491, 1516, 1730, 3005, 3006, 3041, 3063, 3095, 3102, 3122, 3790
Zero-point energy: 334 kJ/mol
Entropy at 298.15 K (vibrations below 60 cm^-1 counted as 60): 387.6 J/(mol K)
Rotational constants (GHz): 2.572, 1.208, 0.933

**C=C(C)[C@H]1C[C@H]1/C=C/OC(F)(F)F, C9H11F3O**

Frequencies (harmonic, cm-1): 11, 44, 55, 71, 100, 138, 191, 196, 244, 265, 315, 386, 413, 430, 454, 482, 518, 596, 626, 638, 693, 704, 779, 826, 842, 869, 917, 920, 930, 954, 974, 996, 1048, 1063, 1071, 1116, 1130, 1144, 1191, 1201, 1223, 1254, 1270, 1284, 1325, 1354, 1406, 1419, 1431, 1450, 1487, 1498, 1501, 1704, 1738, 3028, 3089, 3129, 3141, 3147, 3149, 3166, 3180, 3210, 3236, 3240
Zero-point energy: 488 kJ/mol
Entropy at 298.15 K (vibrations below 60 cm^-1 counted as 60): 483.6 J/(mol K)
Rotational constants (GHz): 1.611, 0.319, 0.297

**C=C(N)/C=C/C(=O)OC, C6H9NO2**

Frequencies (harmonic, cm-1): 51, 98, 111, 156, 172, 228, 257, 302, 331, 373, 496, 534, 560, 656, 736, 751, 761, 840, 883, 903, 968, 1000, 1006, 1057, 1150, 1186, 1208, 1227, 1300, 1340, 1415, 1452, 1478, 1496, 1508, 1645, 1671, 1698, 1778, 3065, 3146, 3161, 3180, 3188, 3209, 3261, 3552, 3653
Zero-point energy: 384 kJ/mol
Entropy at 298.15 K (vibrations below 60 cm^-1 counted as 60): 407.6 J/(mol K)
Rotational constants (GHz): 5.018, 0.687, 0.609

**C=C(N)/C=C\C(=O)OC, C6H9NO2**

Frequencies (harmonic, cm-1): 39, 72, 149, 171, 182, 262, 306, 335, 381, 445, 480, 560, 632, 663, 707, 749, 773, 812, 841, 848, 964, 1006, 1013, 1047, 1168, 1186, 1218, 1240, 1284, 1393, 1458, 1471, 1492, 1497, 1508, 1637, 1666, 1682, 1762, 3067, 3149, 3163, 3170, 3182, 3199, 3264, 3512, 3662
Zero-point energy: 386 kJ/mol
Entropy at 298.15 K (vibrations below 60 cm^-1 counted as 60): 400.1 J/(mol K)
Rotational constants (GHz): 4.762, 0.827, 0.716